Relaxed molecules, calculated positions (Å). Atoms in the order of the SMILES, hydrogens last

# CC#C/C=C/C=C/C=C/N

C1: at (-2.019, 4.835, 2.206)
C2: at (-1.868, 3.511, 1.613)
C3: at (-1.730, 2.415, 1.120)
C4: at (-1.599, 1.126, 0.536)
C5: at (-0.412, 0.537, 0.282)
C6: at (-0.276, -0.767, -0.315)
C7: at (0.920, -1.341, -0.569)
C8: at (1.095, -2.635, -1.175)
C9: at (2.310, -3.164, -1.415)
N10: at (2.549, -4.432, -1.919)
H11: at (-3.063, 5.039, 2.435)
H12: at (-1.449, 4.912, 3.131)
H13: at (-1.663, 5.607, 1.526)
H14: at (-2.514, 0.603, 0.284)
H15: at (0.501, 1.065, 0.536)
H16: at (-1.187, -1.297, -0.571)
H17: at (1.822, -0.796, -0.307)
H18: at (0.206, -3.197, -1.438)
H19: at (3.203, -2.610, -1.153)
H20: at (1.767, -4.869, -2.373)
H21: at (3.405, -4.541, -2.434)

# C#CCCOC(=N)CC(C)C

C1: at (3.662, -3.987, 0.862)
C2: at (2.652, -3.420, 0.534)
C3: at (1.445, -2.699, 0.136)
C4: at (1.753, -1.241, -0.154)
O5: at (0.505, -0.637, -0.499)
C6: at (0.552, 0.677, -0.799)
N7: at (1.657, 1.304, -0.786)
C8: at (-0.822, 1.201, -1.097)
C9: at (-1.775, 1.090, 0.097)
C10: at (-3.153, 1.604, -0.296)
C11: at (-1.235, 1.847, 1.302)
H12: at (4.547, -4.496, 1.153)
H13: at (0.701, -2.760, 0.930)
H14: at (1.014, -3.162, -0.751)
H15: at (2.457, -1.134, -0.977)
H16: at (2.176, -0.741, 0.715)
H17: at (1.500, 2.275, -1.030)
H18: at (-0.737, 2.245, -1.402)
H19: at (-1.229, 0.639, -1.939)
H20: at (-1.855, 0.032, 0.357)
H21: at (-3.104, 2.659, -0.572)
H22: at (-3.558, 1.051, -1.143)
H23: at (-3.854, 1.511, 0.534)
H24: at (-1.127, 2.909, 1.068)
H25: at (-0.260, 1.472, 1.610)
H26: at (-1.915, 1.760, 2.149)